A molecule relaxed and distorted, calculated positions (Å). Atoms in the order of the SMILES, hydrogens last

# NCC(=O)/C=C/c1ccncc1

Relaxed:
22
positions
N 3.14 3.44 0.54
C 2.41 2.40 -0.14
C 1.31 1.73 0.66
O 1.04 2.08 1.79
C 0.60 0.62 -0.03
C -0.39 -0.04 0.59
C -1.17 -1.15 0.03
C -0.92 -1.72 -1.22
C -1.71 -2.77 -1.66
N -2.71 -3.30 -0.95
C -2.95 -2.76 0.25
C -2.21 -1.70 0.77
H 3.60 3.05 1.36
H 2.49 4.13 0.90
H 1.95 2.80 -1.05
H 3.10 1.62 -0.48
H 0.92 0.37 -1.03
H -0.65 0.28 1.59
H -0.12 -1.35 -1.85
H -1.52 -3.22 -2.63
H -3.76 -3.19 0.81
H -2.45 -1.31 1.75

9.67 eV higher:
22
positions
N 3.03 3.52 0.66
C 2.39 2.28 -0.21
C 1.19 1.71 0.61
O 1.15 2.07 1.83
C 0.65 0.60 0.08
C -0.47 0.04 0.55
C -1.08 -1.30 -0.04
C -0.97 -1.81 -1.23
C -1.87 -2.89 -1.53
N -2.73 -3.28 -1.10
C -2.91 -2.74 0.31
C -2.22 -1.83 0.72
H 3.71 3.27 1.17
H 2.41 4.14 0.87
H 1.96 2.94 -1.08
H 2.99 1.67 -0.62
H 0.84 0.35 -1.10
H -0.60 0.41 1.44
H -0.10 -1.40 -2.01
H -1.56 -3.24 -2.67
H -3.68 -3.18 0.94
H -2.64 -1.37 1.72